**Reaction energies (computed, isolated molecules, 298.15 K, ±3 kJ/mol)**

| reaction | heat of reaction (kJ/mol) | ΔG (kJ/mol) |
| --- | --- | --- |
| O=c1cc(C(F)F)[nH]c(=O)[nH]1 + ClCl ⇌ O=c1[nH]c(C(F)F)c(Cl)c(=O)[nH]1 + Cl | -97.8 | -95.6 |
| O=c1cc(C(F)F)[nH]c(=O)[nH]1 + ClCl ⇌ O=c1cc(C(F)(F)Cl)[nH]c(=O)[nH]1 + Cl | -115.1 | -110.7 |
| O=c1cc(C(F)F)[nH]c(=O)[nH]1 + O[N+](=O)[O-] ⇌ O=c1[nH]c(C(F)F)c([N+](=O)[O-])c(=O)[nH]1 + O | -74.0 | -66.8 |
| O=c1cc(C(F)F)[nH]c(=O)[nH]1 + C ⇌ Cc1cc(=O)[nH]c(=O)[nH]1 + FCF | 2.6 | -4.7 |
| O=c1cc(C2CC2)[nH]c(=O)[nH]1 + [H][H] ⇌ CCCc1cc(=O)[nH]c(=O)[nH]1 | -151.9 | -119.3 |
| O=c1cc(C2CC2)[nH]c(=O)[nH]1 + ClCl ⇌ O=c1cc(C2(Cl)CC2)[nH]c(=O)[nH]1 + Cl | -113.1 | -109.7 |
| O=c1cc(C2CC2)[nH]c(=O)[nH]1 + O[N+](=O)[O-] ⇌ O=c1[nH]c(C2CC2)c([N+](=O)[O-])c(=O)[nH]1 + O | -86.2 | -81.0 |
| O=c1cc(C2CC2)[nH]c(=O)[nH]1 + [H][H] ⇌ CC(C)c1cc(=O)[nH]c(=O)[nH]1 | -155.6 | -122.7 |
| O=c1cc(C2CO2)[nH]c(=O)[nH]1 + O ⇌ O=c1cc(C(O)CO)[nH]c(=O)[nH]1 | -92.0 | -46.0 |
| O=c1cc(C2CO2)[nH]c(=O)[nH]1 + ClCl ⇌ O=c1cc(C2OC2Cl)[nH]c(=O)[nH]1 + Cl | -120.3 | -118.6 |
| O=c1cc(C2CO2)[nH]c(=O)[nH]1 + ClCl ⇌ O=c1cc(C2(Cl)CO2)[nH]c(=O)[nH]1 + Cl | -114.6 | -111.1 |
| O=c1cc(C2CO2)[nH]c(=O)[nH]1 + O[N+](=O)[O-] ⇌ O=c1[nH]c(C2CO2)c([N+](=O)[O-])c(=O)[nH]1 + O | -83.9 | -78.6 |
| O=c1cc(CF)[nH]c(=O)[nH]1 + ClCl ⇌ O=c1cc(C(F)Cl)[nH]c(=O)[nH]1 + Cl | -117.6 | -114.4 |
| O=c1cc(CF)[nH]c(=O)[nH]1 + O[N+](=O)[O-] ⇌ O=c1[nH]c(CF)c([N+](=O)[O-])c(=O)[nH]1 + O | -89.9 | -81.7 |
| O=c1cc(CF)[nH]c(=O)[nH]1 + C ⇌ CF + Cc1cc(=O)[nH]c(=O)[nH]1 | 6.1 | 1.2 |
| O=c1cc(CF)[nH]c(=O)[nH]1 + ClCl ⇌ O=c1[nH]c(CF)c(Cl)c(=O)[nH]1 + Cl | -105.5 | -103.2 |
| O=c1cc(CO)[nH]c(=O)[nH]1 ⇌ O=Cc1cc(=O)[nH]c(=O)[nH]1 + [H][H] | 71.6 | 36.5 |
| O=c1cc(CO)[nH]c(=O)[nH]1 + ClCl ⇌ O=c1[nH]c(CO)c(Cl)c(=O)[nH]1 + Cl | -105.8 | -105.1 |
| O=c1cc(CO)[nH]c(=O)[nH]1 + ClCl ⇌ O=c1cc(C(O)Cl)[nH]c(=O)[nH]1 + Cl | -126.9 | -123.9 |
| O=c1cc(CO)[nH]c(=O)[nH]1 + O[N+](=O)[O-] ⇌ O=c1[nH]c(CO)c([N+](=O)[O-])c(=O)[nH]1 + O | -91.3 | -84.7 |
| O=c1cc(Cc2ccccc2)[nH]c(=O)[nH]1 + ClCl ⇌ O=c1cc(C(Cl)c2ccccc2)[nH]c(=O)[nH]1 + Cl | -108.4 | -105.4 |
| O=c1cc(Cc2ccccc2)[nH]c(=O)[nH]1 + C ⇌ Cc1cc(=O)[nH]c(=O)[nH]1 + Cc1ccccc1 | 11.9 | -2.3 |
| O=c1cc(Cc2ccccc2)[nH]c(=O)[nH]1 + O[N+](=O)[O-] ⇌ O=c1[nH]c(Cc2ccccc2)c([N+](=O)[O-])c(=O)[nH]1 + O | -88.3 | -82.2 |
| O=c1cc(Cc2ccccc2)[nH]c(=O)[nH]1 + ClCl ⇌ O=c1cc(Cc2cccc(Cl)c2)[nH]c(=O)[nH]1 + Cl | -120.4 | -117.0 |